# Computed effects of one substituent (isolated molecules, 298.15 K, from a machine-learned potential, ±0.5 kcal/mol)

## Bond dissociation enthalpy

substituent: molecule, product, bond dissociation enthalpy (kcal/mol)
formyl: N#Cc1cccc(NCC=O)c1, N#Cc1cccc(N[CH]C=O)c1 + [H], 76.0
nitro: N#Cc1cccc(NC[N+](=O)[O-])c1, N#Cc1cccc(N[CH][N+](=O)[O-])c1 + [H], 84.3
trifluoromethyl: N#Cc1cccc(NCC(F)(F)F)c1, N#Cc1cccc(N[CH]C(F)(F)F)c1 + [H], 91.1
isopropyl: CC(C)CNc1cccc(C#N)c1, CC(C)[CH]Nc1cccc(C#N)c1 + [H], 91.8
fluoro: N#Cc1cccc(NCF)c1, N#Cc1cccc(N[CH]F)c1 + [H], 98.8

4-pyridyl: O=[N+]([O-])CBc1ccncc1, O=[N+]([O-])[CH]Bc1ccncc1 + [H], 93.9
H: BC[N+](=O)[O-], B[CH][N+](=O)[O-] + [H], 93.9
4-nitrophenyl: O=[N+]([O-])CBc1ccc([N+](=O)[O-])cc1, O=[N+]([O-])[CH]Bc1ccc([N+](=O)[O-])cc1 + [H], 93.9
dimethylamino: CN(C)BC[N+](=O)[O-], CN(C)B[CH][N+](=O)[O-] + [H], 94.5
propynyl: CC#CBC[N+](=O)[O-], CC#CB[CH][N+](=O)[O-] + [H], 94.5

## Proton affinity

substituent: molecule, product, proton affinity (kcal/mol)
nitro: CC#CCC(=N)[N+](=O)[O-], CC#CCC(=[NH2+])[N+](=O)[O-], 201.8
cyano: CC#CCC(=N)C#N, CC#CCC(=[NH2+])C#N, 207.3
methoxycarbonyl: CC#CCC(=N)C(=O)OC, CC#CCC(=[NH2+])C(=O)OC, 222.8
chloromethyl: CC#CCC(=N)CCl, CC#CCC(=[NH2+])CCl, 224.2
isopropenyl: C=C(C)C(=N)CC#CC, C=C(C)C(=[NH2+])CC#CC, 230.4